## Binding of pairs of molecules, computed (isolated molecules, best geometry found, against the relaxed molecules far apart, machine-learned potential, ±0.1 kcal/mol)

| pair | energy gained on contact (kcal/mol) | closest contact |
| --- | --- | --- |
| acetate (CC(=O)[O-]) with methyl formate (COC=O) | 15.1 | O···H 2.08 Å |